# Bond strengths of CC([SiH3])Br, calculated (gas phase, 298.15 K, ±1.6 kJ/mol)

| bond | radicals formed | bond dissociation enthalpy (kJ/mol) |
| --- | --- | --- |
| C-Br | C[CH][SiH3] + bromine atom, [Br] | 281.4 |
| C-Si | C[CH]Br + [SiH3] | 346.2 |
| C-C | methyl radical, [CH3] + [SiH3][CH]Br | 356.0 |
| Si-H | CC([SiH2])Br + hydrogen atom, [H] | 384.3 |
| C-H | C[C]([SiH3])Br + hydrogen atom, [H] | 390.5 |
| C-H | [CH2]C([SiH3])Br + hydrogen atom, [H] | 411.9 |